**Bonds broken and formed (computed, gas phase, 298.15 K, bond dissociation enthalpies in kcal/mol, ±0.5 kcal/mol)**

COCC1CCC1=O + hydrogen peroxide, OO -> O=C1CCC1CO + methyl hydroperoxide, COO: ΔH -3.2 kcal/mol
  broken: C-O in COCC1CCC1=O 85.2, O-O in hydrogen peroxide, OO 50.1
  formed: C-O in O=C1CCC1CO 94.4, O-O in methyl hydroperoxide, COO 44.1